## Geometry, calculated (gas phase, Å, at the energy minimum)

24
C9H12N2O
H -0.89 0.63 -0.39
H 3.82 -1.11 1.44
N -0.24 0.11 0.18
H 1.98 -1.41 -0.15
C -3.12 -0.19 0.74
N -2.90 -1.30 -1.63
C 1.12 0.59 0.06
C -2.01 -0.60 1.66
H 0.01 -0.43 -2.33
H -4.09 -0.46 1.16
H 1.15 0.45 -3.47
H 3.23 0.60 1.80
C 2.11 -0.48 0.39
H -2.26 -1.09 2.59
C 1.33 1.05 -1.37
H 2.27 1.56 -1.53
C -3.02 -0.83 -0.59
H 0.06 -0.75 2.04
O 0.21 1.66 -2.00
H -3.14 0.89 0.58
C -0.71 -0.42 1.36
H 1.30 1.46 0.72
C 3.11 -0.32 1.25
C 0.68 0.40 -2.50

Structure: C=C[C@H](N/C=C\CC#N)[C@H]1CO1

24
C9H12N2O
C 1.42 -0.28 -0.73
C -0.42 -0.94 0.71
H 1.09 -1.58 2.91
C 1.42 1.82 -2.10
C -0.07 -0.13 1.93
C -1.92 -1.14 0.62
H 1.96 -1.11 -0.28
H 0.70 1.51 -2.86
H -0.47 0.88 1.95
H -3.55 -1.89 -0.65
H 3.14 0.50 -1.59
H -2.02 -1.41 -1.56
N 0.12 3.26 -0.33
C -2.60 -1.37 -0.65
C 0.71 2.65 -1.12
H -2.38 -1.50 1.53
N 0.05 -0.32 -0.52
H 0.04 -1.93 0.80
H 2.16 2.44 -2.60
C 2.08 0.63 -1.45
H -0.45 0.54 -0.70
H 0.93 0.04 3.78
O -2.64 -0.08 -0.01
C 0.69 -0.58 2.92

Structure: C=C[C@H](N/C=C\CC#N)[C@@H]1CO1

40
C19H16N2O2S
H 2.65 0.27 3.83
C -0.96 -2.26 -3.81
O 2.52 0.96 4.50
C -0.84 -4.67 -4.07
C -0.75 -1.78 -1.44
H 0.28 -3.24 -5.24
C -0.36 2.08 2.55
N -2.23 3.00 1.65
C -0.73 -3.35 -4.83
C -0.83 3.08 3.42
C 2.03 0.88 0.97
H 2.86 1.51 1.32
H 1.69 -0.90 -0.17
H -1.77 0.97 -3.17
H 1.35 1.49 0.38
H 1.43 2.82 5.90
H -1.43 -3.30 -5.65
C -1.23 0.47 -0.61
H 3.08 0.05 -0.69
H -0.54 -2.09 -0.43
C 1.41 1.65 4.11
C 0.91 2.64 4.97
H 3.19 -0.92 0.78
C -0.21 3.38 4.64
C -0.66 -2.66 -2.51
O 1.33 0.37 2.12
C -1.29 2.08 1.47
H -0.59 4.15 5.30
C -1.14 -0.46 -1.69
H -1.88 -4.97 -3.96
H -0.27 -5.47 -4.52
C -1.29 1.23 0.33
H -2.55 4.32 3.15
H -1.59 -0.63 -5.06
C -1.36 -0.96 -4.05
C 2.53 -0.30 0.18
S -0.17 -4.35 -2.40
N -1.94 3.60 2.82
C -1.45 -0.05 -2.99
C 0.79 1.36 2.90

Structure: CCOc1c(O)ccc2[nH]nc(C#Cc3ccc4c(c3)SCC4)c12

38
C9H18BrF3N4O2S
H 1.79 0.03 2.27
H -0.44 2.94 2.97
F -2.59 1.34 0.69
H 0.75 1.11 -4.36
H -1.96 -0.43 2.35
N 0.45 0.16 -4.57
H 2.54 -1.05 -1.59
C 1.88 -0.41 -2.17
N -0.27 -0.39 -3.46
H 2.41 -0.06 -3.05
Br -1.78 -2.64 -1.96
H -0.20 0.21 -5.34
H -0.82 -0.67 3.68
C -0.91 -0.46 2.61
N 0.70 -2.50 -0.62
H -0.44 -1.28 2.07
H 0.95 -2.04 -3.21
H 0.97 -0.41 0.59
F -1.44 3.15 0.75
S 1.43 1.06 -1.22
C 0.63 -1.17 -2.63
H -0.80 1.70 4.18
O -0.65 -0.60 -0.64
C 1.23 0.85 2.73
H -1.98 2.06 2.93
H 1.29 0.71 3.81
H 1.03 -3.27 -1.20
F -1.39 1.92 -1.00
C -0.24 0.88 2.31
C 0.34 0.23 -0.02
H -0.68 0.34 -2.90
C -0.14 -1.65 -1.40
C -0.91 1.97 3.13
C -1.40 1.88 0.33
O 0.04 -3.06 0.49
H -0.81 -3.39 0.15
H 1.72 1.78 2.46
N -0.29 1.19 0.84

Structure: CC(C)(C)N([C@H]1O[C@](Br)(NO)[C@@H](NN)CS1)C(F)(F)F

38
C9H18BrF3N4O2S
C 2.51 1.06 0.46
O 2.43 3.01 -1.63
C 1.37 1.25 -0.54
H -3.98 -2.40 -1.00
H 0.48 2.64 -1.67
O 0.13 0.86 -0.19
C -0.04 -0.48 0.34
N 2.34 2.07 1.50
H -2.45 -1.47 -2.65
H 0.32 -1.15 -0.43
H 4.17 2.82 1.93
H -0.38 -2.88 -0.86
H 2.15 2.96 1.06
H 3.26 -0.34 1.87
F -2.84 1.08 0.42
C -1.98 -0.85 -1.89
C -2.10 -1.54 -0.53
S 0.95 -0.77 1.83
F -1.39 0.99 2.01
H 2.81 -1.07 0.32
H -2.47 0.12 -1.87
H -1.50 -3.39 0.42
H 3.44 1.20 -0.09
H -0.94 -0.71 -2.18
H -1.95 -3.54 -1.29
C -1.43 -2.92 -0.56
H 3.26 2.41 3.22
F -3.10 -0.30 2.03
Br 1.98 0.02 -2.23
C -2.17 0.24 1.24
C -3.57 -1.77 -0.21
N -1.42 -0.73 0.55
H 2.66 2.34 -2.29
H -3.70 -2.28 0.74
N 1.26 2.55 -1.03
C 2.53 -0.33 1.07
H -4.15 -0.84 -0.19
N 3.53 2.13 2.29

Structure: CC(C)(C)N([C@H]1O[C@@](Br)(NO)[C@@H](NN)CS1)C(F)(F)F

22
C10H10N2
H -0.15 -2.29 1.41
C 1.07 -0.54 1.13
C -0.98 -1.03 -0.09
H -1.81 -1.69 -0.29
H -3.24 0.96 -2.99
H 2.90 -0.18 2.23
C -0.83 0.17 -0.80
C -1.60 0.82 -1.82
N 0.21 2.07 -1.37
C 2.08 -0.88 2.15
C 2.08 -1.95 2.95
N -2.76 0.28 -2.41
H 0.85 2.84 -1.38
H -3.40 -0.07 -1.71
H -1.19 2.74 -2.85
H 2.87 -2.10 3.66
H 2.09 1.29 0.62
C -0.94 1.98 -2.13
H 1.29 -2.69 2.92
C 0.28 0.99 -0.54
C 1.24 0.65 0.42
C -0.04 -1.37 0.86

Structure: C=Cc1ccc2c(N)c[nH]c2c1